Conformers (computed, isolated molecules, atoms numbered as in the SMILES, hydrogens last, machine-learned potential, ±0.4 kJ/mol)

O=[N+]([O-])c1c[nH]nc1C[C@]12CCCC[C@@H]1CCNC2

conformer	shape	relative energy (kJ/mol)
1	O1-N2-C4-C5 -22°; N7-C8-C9-C10 74°; C8-C9-C10-C11 -85°; C9 on C10 axial; C19 on C10 equatorial; C16 on C15 equatorial; C9 on C10 axial; C11 on C10 equatorial; C14 on C15 equatorial	0.0
2	O1-N2-C4-C5 -166°; N7-C8-C9-C10 -90°; C8-C9-C10-C11 -80°; C9 on C10 axial; C19 on C10 equatorial; C16 on C15 equatorial; C9 on C10 axial; C11 on C10 equatorial; C14 on C15 equatorial	1.4
3	O1-N2-C4-C5 1°; N7-C8-C9-C10 -1°; C8-C9-C10-C11 -60°; C9 on C10 axial; C19 on C10 equatorial; C16 on C15 equatorial; C9 on C10 axial; C11 on C10 equatorial; C14 on C15 equatorial	11.7
4	O1-N2-C4-C5 2°; N7-C8-C9-C10 -102°; C8-C9-C10-C11 -131°; C9 on C10 axial; C19 on C10 equatorial; C16 on C15 equatorial; C9 on C10 axial; C11 on C10 equatorial; C14 on C15 equatorial	13.6
5	O1-N2-C4-C5 -171°; N7-C8-C9-C10 -82°; C8-C9-C10-C11 39°; C9 on C10 axial; C19 on C10 equatorial; C16 on C15 equatorial; C9 on C10 axial; C11 on C10 equatorial; C14 on C15 equatorial	19.1

O=[N+]([O-])c1cc(/C=C/c2nnsn2)c(/C=N\O)cn1

conformer	shape	relative energy (kJ/mol)
1	O1-N2-C4-C5 179°; C5-C6-C7-C8 -20°; C7-C8-C9-N10 0°; C6-C14-C15-N16 -57°; C15-N16-O17-H24 -180°	0.0
2	O1-N2-C4-C5 -179°; C5-C6-C7-C8 -26°; C7-C8-C9-N10 1°; C6-C14-C15-N16 142°; C15-N16-O17-H24 -177°	0.9
3	O1-N2-C4-C5 178°; C5-C6-C7-C8 27°; C7-C8-C9-N10 180°; C6-C14-C15-N16 -142°; C15-N16-O17-H24 177°	2.4

O=[N+]([O-])c1cc(/C=C\c2nnsn2)c(/C=N/O)cn1

conformer	shape	relative energy (kJ/mol)
1	O1-N2-C4-C5 -180°; C5-C6-C7-C8 -54°; C7-C8-C9-N10 172°; C6-C14-C15-N16 -4°; C15-N16-O17-H24 178°	0.0
2	O1-N2-C4-C5 178°; C5-C6-C7-C8 127°; C7-C8-C9-N10 -19°; C6-C14-C15-N16 160°; C15-N16-O17-H24 179°	0.4
3	O1-N2-C4-C5 -2°; C5-C6-C7-C8 61°; C7-C8-C9-N10 -173°; C6-C14-C15-N16 -170°; C15-N16-O17-H24 -180°	1.0